**Bond dissociation enthalpies of Sc1cc(C2CCC2)no1, computed (isolated molecules, 298.15 K, some bonds left out, ±2 kJ/mol)**

bond,radicals formed,bond dissociation enthalpy (kJ/mol)
C-S,[SH] + [c]1cc(C2CCC2)no1,384.9
S-H,[S]c1cc(C2CCC2)no1 + [H],323.9
C-H,Sc1cc([C]2CCC2)no1 + [H],373.6
C-H,Sc1cc(C2[CH]CC2)no1 + [H],418.3
C-H,Sc1cc(C2C[CH]C2)no1 + [H],416.5